Conformers, calculated (isolated molecules, atoms numbered as in the SMILES, hydrogens last, ±0.004 eV)

**CO/C(CC(=O)O)=N\Cc1ccccc1**

| conformer | shape | relative energy (eV) |
| --- | --- | --- |
| 1 | C1-O2-C3-C4 1°; O2-C3-C4-C5 179°; C3-C4-C5-O6 180°; C4-C5-O7-H21 0°; C3-N8-C9-C10 -85°; hydrogen bond O7-H···N8 1.67 Å | 0.000 |
| 2 | C1-O2-C3-C4 2°; O2-C3-C4-C5 -176°; C3-C4-C5-O6 175°; C4-C5-O7-H21 2°; C3-N8-C9-C10 -84°; hydrogen bond O7-H···N8 1.67 Å | 0.000 |
| 3 | C1-O2-C3-C4 -2°; O2-C3-C4-C5 -178°; C3-C4-C5-O6 178°; C4-C5-O7-H21 2°; C3-N8-C9-C10 -77°; hydrogen bond O7-H···N8 1.67 Å | 0.002 |
| 4 | C1-O2-C3-C4 -2°; O2-C3-C4-C5 180°; C3-C4-C5-O6 -179°; C4-C5-O7-H21 0°; C3-N8-C9-C10 -178°; hydrogen bond O7-H···N8 1.68 Å | 0.024 |
| 5 | C1-O2-C3-C4 1°; O2-C3-C4-C5 -78°; C3-C4-C5-O6 11°; C4-C5-O7-H21 180°; C3-N8-C9-C10 -84° | 0.139 |

**CO/C(CC(=O)O)=N/Cc1ccncc1**

| conformer | shape | relative energy (eV) |
| --- | --- | --- |
| 1 | C1-O2-C3-C4 178°; O2-C3-C4-C5 -100°; C3-C4-C5-O6 -10°; C4-C5-O7-H21 179°; C3-N8-C9-C10 172° | 0.000 |
| 2 | C1-O2-C3-C4 -177°; O2-C3-C4-C5 97°; C3-C4-C5-O6 11°; C4-C5-O7-H21 -179°; C3-N8-C9-C10 -84° | 0.003 |
| 3 | C1-O2-C3-C4 -175°; O2-C3-C4-C5 84°; C3-C4-C5-O6 -14°; C4-C5-O7-H21 -180°; C3-N8-C9-C10 71° | 0.008 |
| 4 | C1-O2-C3-C4 -179°; O2-C3-C4-C5 112°; C3-C4-C5-O6 123°; C4-C5-O7-H21 -180°; C3-N8-C9-C10 -144° | 0.020 |
| 5 | C1-O2-C3-C4 -179°; O2-C3-C4-C5 107°; C3-C4-C5-O6 3°; C4-C5-O7-H21 -180°; C3-N8-C9-C10 -133° | 0.042 |

**CO/C(CC(=O)O)=N\Cc1ccncc1**

| conformer | shape | relative energy (eV) |
| --- | --- | --- |
| 1 | C1-O2-C3-C4 0°; O2-C3-C4-C5 178°; C3-C4-C5-O6 -178°; C4-C5-O7-H21 -1°; C3-N8-C9-C10 -179°; hydrogen bond O7-H···N8 1.69 Å | 0.000 |
| 2 | C1-O2-C3-C4 1°; O2-C3-C4-C5 -79°; C3-C4-C5-O6 12°; C4-C5-O7-H21 -180°; C3-N8-C9-C10 -178° | 0.052 |

**CO/C(CC(C)(C)C)=N\CBr**

| conformer | shape | relative energy (eV) |
| --- | --- | --- |
| 1 | C1-O2-C3-C4 -20°; O2-C3-C4-C5 -93°; C3-C4-C5-C6 58°; C3-N9-C10-Br11 82° | 0.000 |
| 2 | C1-O2-C3-C4 -23°; O2-C3-C4-C5 -93°; C3-C4-C5-C6 56°; C3-N9-C10-Br11 -76° | 0.022 |
| 3 | C1-O2-C3-C4 -3°; O2-C3-C4-C5 -180°; C3-C4-C5-C6 -62°; C3-N9-C10-Br11 -79° | 0.025 |
| 4 | C1-O2-C3-C4 0°; O2-C3-C4-C5 178°; C3-C4-C5-C6 -61°; C3-N9-C10-Br11 178° | 0.076 |

**CO/C(CC(C)(C)C)=N/CC#N**

| conformer | shape | relative energy (eV) |
| --- | --- | --- |
| 1 | C1-O2-C3-C4 180°; O2-C3-C4-C5 -79°; C3-C4-C5-C6 -180°; C3-N9-C10-C11 75° | 0.000 |
| 2 | C1-O2-C3-C4 -179°; O2-C3-C4-C5 -64°; C3-C4-C5-C6 75°; C3-N9-C10-C11 -86° | 0.032 |
| 3 | C1-O2-C3-C4 -179°; O2-C3-C4-C5 80°; C3-C4-C5-C6 61°; C3-N9-C10-C11 178° | 0.036 |
| 4 | C1-O2-C3-C4 179°; O2-C3-C4-C5 -80°; C3-C4-C5-C6 59°; C3-N9-C10-C11 -167° | 0.036 |

**CO/C(CC(C)(C)C)=N\CC#N**

| conformer | shape | relative energy (eV) |
| --- | --- | --- |
| 1 | C1-O2-C3-C4 -17°; O2-C3-C4-C5 -94°; C3-C4-C5-C6 58°; C3-N9-C10-C11 73° | 0.000 |
| 2 | C1-O2-C3-C4 -28°; O2-C3-C4-C5 -90°; C3-C4-C5-C6 177°; C3-N9-C10-C11 -66° | 0.003 |
| 3 | C1-O2-C3-C4 0°; O2-C3-C4-C5 -178°; C3-C4-C5-C6 -63°; C3-N9-C10-C11 -180° | 0.026 |
| 4 | C1-O2-C3-C4 -17°; O2-C3-C4-C5 -95°; C3-C4-C5-C6 58°; C3-N9-C10-C11 -177° | 0.030 |